Heats of reaction, computed (gas phase, 298.15 K, ±3 kJ/mol)

reaction	heat of reaction (kJ/mol)
COc1cccc(C(=O)CSC)c1 + ClCl = COc1cccc(C(=O)CSCCl)c1 + Cl	-114
COc1cccc(C(=O)CSC)c1 + OO = COc1cccc(C(=O)CS(C)=O)c1 + O	-219
COc1cccc(C(=O)CSC)c1 + C#N = COc1cccc(C(O)(C#N)CSC)c1	-40
COc1cccc(C(=O)CSC)c1 + ClCl = COc1cccc(C(=O)CSC)c1Cl + Cl	-98